Molecules relaxed and distorted, calculated positions (nm). Atoms in the order of the SMILES, hydrogens last

## N#C[C@H](Br)C[N+](=O)[O-]

Relaxed:
atom x y z
N1 -0.0567 -0.0154 0.3093
C2 -0.0574 0.0112 0.1967
C3 -0.0532 0.0428 0.0547
Br4 -0.2296 0.0174 -0.0228
C5 0.0483 -0.0454 -0.0152
N6 0.0655 -0.0021 -0.1574
O7 0.0788 -0.0900 -0.2404
O8 0.0683 0.1180 -0.1788
H9 -0.0288 0.1476 0.0400
H10 0.0186 -0.1497 -0.0172
H11 0.1461 -0.0343 0.0312

186.1 kJ/mol higher:
atom x y z
N1 -0.0527 -0.0175 0.3143
C2 -0.0533 0.0117 0.1891
C3 -0.0532 0.0379 0.0639
Br4 -0.2337 0.0181 -0.0229
C5 0.0547 -0.0442 -0.0130
N6 0.0632 0.0031 -0.1522
O7 0.0785 -0.0826 -0.2397
O8 0.0651 0.1178 -0.1766
H9 -0.0279 0.1465 0.0381
H10 0.0165 -0.1540 -0.0176
H11 0.1424 -0.0324 0.0327

## CS(=O)(=O)CC(=O)CC=O

Relaxed:
atom x y z
C1 -0.0483 -0.2462 -0.0849
S2 0.0199 -0.0947 -0.1435
O3 0.1560 -0.0859 -0.0983
O4 -0.0106 -0.0817 -0.2827
C5 -0.0724 0.0305 -0.0559
C6 -0.0372 0.0288 0.0915
O7 -0.0991 -0.0410 0.1684
C8 0.0799 0.1127 0.1359
C9 0.0548 0.2606 0.1214
O10 -0.0456 0.3077 0.0737
H11 -0.0392 -0.2509 0.0232
H12 0.0105 -0.3246 -0.1322
H13 -0.1521 -0.2525 -0.1161
H14 -0.1784 0.0108 -0.0699
H15 -0.0448 0.1239 -0.1045
H16 0.1030 0.0905 0.2401
H17 0.1676 0.0867 0.0757
H18 0.1357 0.3256 0.1583

23.1 kJ/mol higher:
atom x y z
C1 -0.0483 -0.2462 -0.0849
S2 0.0199 -0.0947 -0.1435
O3 0.1560 -0.0859 -0.0983
O4 -0.0106 -0.0817 -0.2827
C5 -0.0724 0.0305 -0.0559
C6 -0.0372 0.0288 0.0915
O7 -0.0991 -0.0410 0.1684
C8 0.0818 0.1109 0.1442
C9 0.0548 0.2606 0.1214
O10 -0.0456 0.3077 0.0737
H11 -0.0392 -0.2509 0.0232
H12 0.0105 -0.3246 -0.1322
H13 -0.1521 -0.2525 -0.1161
H14 -0.1784 0.0108 -0.0699
H15 -0.0448 0.1239 -0.1045
H16 0.1030 0.0905 0.2401
H17 0.1676 0.0867 0.0757
H18 0.1357 0.3256 0.1583